Vibrations of CCc1cc(N)n[nH]1, C5H9N3, computed (gas phase, harmonic)

Harmonic vibrations (cm^-1): 22, 124, 200, 238, 283, 297, 372, 428, 473, 597, 672, 707, 746, 763, 785, 798, 973, 1000, 1051, 1067, 1092, 1103, 1186, 1208, 1271, 1334, 1365, 1416, 1457, 1494, 1504, 1513, 1524, 1548, 1624, 1657, 3043, 3045, 3095, 3122, 3128, 3261, 3552, 3651, 3693
Zero-point energy: 90.8 kcal/mol
Entropy at 298.15 K (vibrations below 60 cm^-1 counted as 60): 368.1 J/(mol K)
Rotational constants (GHz): 5.592, 1.243, 1.111